## Geometry, calculated (gas phase, Å, at the energy minimum)

### N#C[C@@H]1CC[C@@H](C(=O)[C@@H]2O[C@@H]3[C@H]2SCN[C@H]3C(N)=O)C1, C13H17N3O3S

37
C13H17N3O3S
H 2.0601 -0.1492 -1.0639
C 1.4439 -0.9044 -0.5874
H -0.6855 -1.3130 -1.1707
C -0.0630 -0.6348 -0.5824
C -2.0427 2.6963 -0.2693
C 1.8827 -1.7863 1.9162
H -4.4921 2.1389 -1.3335
H -2.7748 2.9171 0.5072
N -3.7199 5.4915 -1.5938
H -1.7982 3.1236 -2.3620
C -1.8636 1.1799 -0.4067
H 3.6712 -2.7344 0.2752
H 1.0966 -3.5767 1.3546
C 1.2933 -0.7878 0.9429
N 4.0156 -2.2379 2.9757
C -2.8510 0.7331 -1.5341
H -2.2984 0.3371 -2.3881
H 3.7309 -3.1978 2.9072
H 4.8862 -1.9748 3.3974
O 3.4994 -0.0878 2.4869
H 1.5559 0.2175 1.2729
H -2.0781 0.6596 0.5247
C 2.7109 -3.2400 0.1797
N 2.0144 -3.1586 1.4432
C -2.6067 3.1239 -1.6289
C -3.2167 4.4503 -1.6164
H -1.1127 3.2044 -0.0283
C -0.4648 0.8103 -0.8422
H 1.2010 -1.7984 2.7718
H 2.8949 -4.2797 -0.0807
C -3.6016 2.0032 -1.9479
O 0.2796 1.5852 -1.4016
C 3.2202 -1.2717 2.4709
O -0.1507 -0.9267 0.8327
H -3.5247 -0.0499 -1.1947
H -3.9091 1.9948 -2.9910
S 1.7975 -2.5570 -1.2358

Rotational constants (GHz): 0.761, 0.137, 0.126

### N#C[C@@H]1CC[C@@H](C(=O)[C@@H]2O[C@H]3[C@@H]2SCN[C@H]3C(N)=O)C1, C13H17N3O3S

37
C13H17N3O3S
C -1.5841 0.9997 0.4384
C 3.0183 -1.0753 -0.8475
H -2.8401 2.0328 -1.0634
H 2.7537 -1.6102 1.8832
C -2.9053 1.2364 -0.3249
H -1.5728 1.0068 2.6051
H -1.6418 -0.6098 1.9121
C 3.5684 -1.8588 -2.0397
O -0.8357 -1.1083 -0.4041
O 1.1647 -0.0197 -2.0202
H 3.1179 0.7721 -1.9646
H 0.9935 -1.7583 1.7036
H -3.9589 -0.4909 1.5104
H 2.7679 -3.5608 -1.2597
H -1.0811 1.9578 0.5824
C -0.6813 0.0927 -0.3618
C -2.0037 0.4100 1.8045
N 2.0553 -1.8305 -0.0637
S 1.7857 0.5223 1.4531
C -3.9150 1.5202 0.7940
H -4.9461 1.4330 0.4550
N -3.5196 3.9318 1.7465
C -3.7177 2.8727 1.3258
H 0.0258 1.6869 -1.5934
H 3.6462 -3.7540 -2.7646
C -3.5402 0.4599 1.8393
H 1.9891 2.1153 -0.2383
C 0.4303 0.7930 -1.1078
C 1.8958 -1.3335 1.2732
N 3.3046 -3.1793 -2.0174
H 3.8814 -0.8409 -0.2168
O 4.2146 -1.2992 -2.9054
H 1.1575 -1.8090 -0.5423
H -3.9363 0.6834 2.8267
C 2.4192 0.2272 -1.3336
H -3.2090 0.3155 -0.8247
C 1.6987 1.0690 -0.2591

Rotational constants (GHz): 0.785, 0.164, 0.161

### N#C[C@@H]1CC[C@@H](C(=O)[C@H]2O[C@H]3[C@H]2SCN[C@H]3C(N)=O)C1, C13H17N3O3S

37
C13H17N3O3S
C -1.7668 -1.1956 0.0866
C 1.6983 1.0038 -0.3713
H 4.9869 0.2507 -0.6677
C 0.6882 -0.0270 -0.8243
C -1.2857 0.0642 0.7707
H 2.2917 2.8581 -1.3439
H -2.1254 0.7227 0.9907
S -0.3638 -0.3061 2.2645
C -3.0383 -1.7372 0.7072
O 0.9931 -1.0961 -1.2980
H -0.9955 -1.9682 0.0948
C 2.1574 1.8125 -1.6190
C -0.7575 0.3952 -0.6457
H 3.3521 0.2294 -2.4757
C 3.5024 1.1924 -1.9872
O -4.8183 -0.2672 1.3714
C 4.1424 0.9353 -0.6168
C -4.2409 -0.8275 0.4588
H -3.3563 -1.0882 2.6027
H -0.9130 -2.6833 2.1997
H -5.3370 -0.0601 -1.0404
O -1.7131 -0.5358 -1.2044
H -3.9332 -0.9033 -1.5513
C 4.6123 2.1964 -0.0334
H 3.0790 0.5204 1.2671
H -1.4341 -1.9075 3.6999
C 2.9734 0.3511 0.1992
C -1.4361 -1.8274 2.6176
H 2.9334 -0.7218 0.0194
H 4.1062 1.8264 -2.6323
H 1.4399 1.7721 -2.4382
H 1.2254 1.6661 0.3545
N -4.6252 -0.7410 -0.8387
H -0.9156 1.4135 -1.0009
N 4.9451 3.2075 0.4197
N -2.7891 -1.7967 2.1506
H -3.2824 -2.7276 0.3145

Rotational constants (GHz): 0.750, 0.160, 0.147

### Cc1ccc(-c2ncccc2[Si](C)(C)C)cc1, C15H19NSi

36
C15H19NSi
H 2.1539 1.2703 -4.6565
N -0.7610 -2.8844 0.1197
Si -0.7629 1.0840 1.4828
C -2.1390 1.6474 2.6218
C -1.0183 1.9011 -0.1760
H 3.3248 0.5966 -1.2883
H -1.9324 1.5431 -0.6519
C -0.4629 -1.5863 0.2740
H 0.7714 2.6974 2.5222
C 2.7720 0.7144 -3.9532
C -1.9034 -2.8312 2.2226
C -1.4663 -3.4834 1.0794
H 3.2851 -0.0682 -4.5134
H -2.4591 -3.3642 2.9804
H -0.9900 -1.5433 -2.3660
H 0.3638 -0.5211 -4.1608
H -3.1141 1.2936 2.2848
H 1.0659 1.0816 3.1606
C -1.6350 -1.4754 2.3428
H -2.0127 -0.9378 3.2026
H 1.6951 1.5367 1.5740
H -0.1907 1.7254 -0.8620
H -1.9937 1.3132 3.6499
C 0.7164 -0.4917 -3.1377
H 3.5272 1.3891 -3.5545
C 0.8489 1.6426 2.2505
C -0.0498 -1.0631 -2.1330
H 1.9583 -0.4085 0.5042
H -2.1672 2.7384 2.6370
C 2.3724 0.1419 -1.5295
C -0.9074 -0.7983 1.3567
C 1.6005 -0.4181 -0.5160
C 1.9383 0.1229 -2.8523
H -1.1182 2.9791 -0.0313
H -1.6857 -4.5319 0.9217
C 0.3760 -1.0119 -0.8055

Rotational constants (GHz): 0.627, 0.328, 0.246

### COC(=O)[C@@H]1[C@H]2[C@H](CC#N)[C@@H]12, C8H9NO2

20
C8H9NO2
C 0.2581 -0.1197 -0.8647
H -0.8919 -2.7045 3.9392
C 0.8372 1.8943 -2.3531
H -1.8252 -2.9989 2.4449
C 1.6367 1.3707 -3.4623
C 0.3377 -0.1686 0.6284
H -0.2160 1.8476 -2.6322
H 2.0968 1.1234 -0.7231
C -0.7855 -0.8775 1.3038
N 2.2783 0.9479 -4.3256
H -2.1624 -1.5602 3.4211
H 1.3033 -0.2545 1.1138
H -0.9449 1.6656 -0.0050
H 1.0954 2.9434 -2.2116
H -0.3779 -0.6767 -1.5283
C 1.0697 1.1133 -1.0790
C -1.3856 -2.2446 3.0917
C -0.0344 1.0990 -0.0750
O -1.9300 -0.8699 0.9251
O -0.3594 -1.5301 2.3917

Rotational constants (GHz): 4.405, 0.416, 0.411

### NN[C@@H]1CCC[C@H]2C[C@@H](C(F)(F)F)CC[C@@H]21, C11H19F3N2

35
C11H19F3N2
H -2.5428 0.6197 -1.1200
C -0.0799 -0.6029 -0.6246
H -2.9362 1.4583 1.1737
H -2.2522 -0.0168 1.8456
F -4.2480 -1.2843 -1.3716
C -0.7994 1.2651 0.9058
H 3.0701 -2.0178 -0.9704
F -4.0627 -1.5604 0.7567
H 2.5855 -1.1181 1.2898
C 2.3660 -1.1931 -0.8525
H 1.1230 2.4164 -0.3017
C -2.5302 -0.0848 -0.2832
H -0.5579 1.8085 1.8220
H -0.0202 0.0926 -1.4690
H 2.5033 -0.5221 -1.7024
H 3.3815 2.5031 0.6843
C -1.4941 -1.1719 -0.5559
F -4.8472 0.2863 -0.0270
N 3.0773 2.4523 -0.2860
C -2.2007 0.6736 1.0002
H -1.5403 -1.9126 0.2484
H 1.8763 1.1522 1.6487
H 0.8244 -2.4556 -0.0448
H -0.7929 1.9927 0.0885
C 1.6820 0.7103 0.6556
H -1.7289 -1.6916 -1.4858
C 0.9363 -1.7183 -0.8481
H 0.1844 -0.5296 1.4881
H 3.6865 -0.0584 0.4355
H 0.7131 -2.2357 -1.7835
C -3.9219 -0.6628 -0.2298
H 3.7843 1.9380 -0.7924
N 1.8541 1.7253 -0.3836
C 2.6633 -0.4377 0.4374
C 0.2445 0.1801 0.6517

Rotational constants (GHz): 1.146, 0.263, 0.236